Conformers (calculated, gas phase, atoms numbered as in the SMILES, hydrogens last, ±0.4 kJ/mol):

CO[C@H](O)C/C=C/N1CS[C@@H]2C[C@H](CO)N[C@@]21N

conformer	shape	relative energy (kJ/mol)
1	C1-O2-C3-O4 -64°; O2-C3-O4-H23 -77°; O2-C3-C5-C6 64°; C3-C5-C6-C7 106°; C6-C7-N8-C9 -9°	0.00
2	C1-O2-C3-O4 -63°; O2-C3-O4-H23 -168°; O2-C3-C5-C6 -179°; C3-C5-C6-C7 -98°; C6-C7-N8-C9 -9°; hydrogen bond N16-H···O15 2.24 Å	1.21
3	C1-O2-C3-O4 -64°; O2-C3-O4-H23 -76°; O2-C3-C5-C6 64°; C3-C5-C6-C7 107°; C6-C7-N8-C9 2°	3.23
4	C1-O2-C3-O4 -64°; O2-C3-O4-H23 -75°; O2-C3-C5-C6 64°; C3-C5-C6-C7 105°; C6-C7-N8-C9 -12°	5.05
5	C1-O2-C3-O4 -68°; O2-C3-O4-H23 -64°; O2-C3-C5-C6 -61°; C3-C5-C6-C7 -113°; C6-C7-N8-C9 7°	9.66

CO[C@H](O)C/C=C\N1CS[C@H]2C[C@H](CO)N[C@@]21N

conformer	shape	relative energy (kJ/mol)
1	C1-O2-C3-O4 -63°; O2-C3-O4-H23 -108°; O2-C3-C5-C6 178°; C3-C5-C6-C7 -80°; C6-C7-N8-C9 -77°	0.00
2	C1-O2-C3-O4 -177°; O2-C3-O4-H23 45°; O2-C3-C5-C6 49°; C3-C5-C6-C7 -130°; C6-C7-N8-C9 -65°	3.61
3	C1-O2-C3-O4 -68°; O2-C3-O4-H23 -64°; O2-C3-C5-C6 -63°; C3-C5-C6-C7 -109°; C6-C7-N8-C9 55°	4.32
4	C1-O2-C3-O4 -67°; O2-C3-O4-H23 -65°; O2-C3-C5-C6 -62°; C3-C5-C6-C7 -112°; C6-C7-N8-C9 31°	6.36

C[C@](CF)(c1nonc1N)[C@](O)(S)CCN

conformer	shape	relative energy (kJ/mol)
1	C1-C2-C3-F4 65°; C1-C2-C5-N6 133°; N8-C9-N10-H22 139°; C1-C2-C11-O12 69°; C2-C11-O12-H24 149°; hydrogen bond N10-H···O12 2.09 Å; hydrogen bond O12-H···N16 1.77 Å	0.00
2	C1-C2-C3-F4 58°; C1-C2-C5-N6 -3°; N8-C9-N10-H22 -145°; C1-C2-C11-O12 -167°; C2-C11-O12-H24 160°; hydrogen bond N10-H···O12 1.96 Å; hydrogen bond O12-H···N16 1.80 Å	5.19
3	C1-C2-C3-F4 -50°; C1-C2-C5-N6 135°; N8-C9-N10-H22 140°; C1-C2-C11-O12 60°; C2-C11-O12-H24 152°; hydrogen bond N10-H···O12 2.11 Å; hydrogen bond O12-H···N16 1.78 Å	5.35
4	C1-C2-C3-F4 -54°; C1-C2-C5-N6 137°; N8-C9-N10-H22 139°; C1-C2-C11-O12 56°; C2-C11-O12-H24 159°; hydrogen bond N10-H···O12 2.12 Å; hydrogen bond O12-H···N16 1.82 Å	10.56
5	C1-C2-C3-F4 -52°; C1-C2-C5-N6 -7°; N8-C9-N10-H22 -13°; C1-C2-C11-O12 -169°; C2-C11-O12-H24 -179°; hydrogen bond N10-H···O12 2.01 Å; hydrogen bond O12-H···N16 2.00 Å	23.06

CC(C)[C@H]1C[C@H](C#N)OC1=O

conformer	shape	relative energy (kJ/mol)
1	C1-C2-C4-C5 -58°	0.00
2	C1-C2-C4-C5 167°	3.19
3	C1-C2-C4-C5 -54°	4.63
4	C1-C2-C4-C5 175°	6.54

Cc1ccc([C@H](CN)CCCO)cc1

conformer	shape	relative energy (kJ/mol)
1	C4-C5-C6-C7 -115°; C5-C6-C7-N8 170°; C6-C7-N8-H23 -77°; C5-C6-C9-C10 -111°; C6-C9-C10-C11 -64°; hydrogen bond O12-H···N8 2.01 Å	0.00
2	C4-C5-C6-C7 -115°; C5-C6-C7-N8 57°; C6-C7-N8-H23 59°; C5-C6-C9-C10 -57°; C6-C9-C10-C11 -60°	6.75
3	C4-C5-C6-C7 -110°; C5-C6-C7-N8 171°; C6-C7-N8-H23 171°; C5-C6-C9-C10 -61°; C6-C9-C10-C11 -179°	9.60
4	C4-C5-C6-C7 -111°; C5-C6-C7-N8 60°; C6-C7-N8-H23 -63°; C5-C6-C9-C10 -69°; C6-C9-C10-C11 74°	9.78
5	C4-C5-C6-C7 -116°; C5-C6-C7-N8 172°; C6-C7-N8-H23 -57°; C5-C6-C9-C10 -61°; C6-C9-C10-C11 -179°	9.90

COC(=O)[C@H]1COC(=O)[C@@H]1c1cccs1

conformer	shape	relative energy (kJ/mol)
1	C1-O2-C3-O4 -2°; O2-C3-C5-C6 113°; C8-C10-C11-C12 -17°	0.00
2	C1-O2-C3-O4 -1°; O2-C3-C5-C6 94°; C8-C10-C11-C12 -12°	0.10
3	C1-O2-C3-O4 0°; O2-C3-C5-C6 63°; C8-C10-C11-C12 -2°	4.69
4	C1-O2-C3-O4 0°; O2-C3-C5-C6 -171°; C8-C10-C11-C12 4°	5.28